Relaxed molecules: calculated positions (Å); atoms in the order of the SMILES, hydrogens last

atom x y z
C1 0.707 0.123 -2.491
C2 0.689 1.294 -1.522
C3 -0.441 1.191 -0.502
C4 -0.517 2.412 0.389
O5 0.274 3.323 0.369
C6 -0.342 -0.031 0.385
C7 -1.294 -1.046 0.334
C8 -1.192 -2.171 1.146
C9 -0.120 -2.259 2.014
F10 -0.012 -3.339 2.804
C11 0.844 -1.271 2.099
C12 0.725 -0.157 1.279
H13 1.517 0.226 -3.211
H14 0.844 -0.822 -1.965
H15 -0.229 0.060 -3.048
H16 1.639 1.360 -0.989
H17 0.582 2.235 -2.061
H18 -1.403 1.137 -1.025
H19 -1.359 2.413 1.106
H20 -2.125 -0.963 -0.354
H21 -1.922 -2.965 1.110
H22 1.663 -1.379 2.795
H23 1.469 0.627 1.338

SMILES: CC[C@H](C=O)c1ccc(F)cc1

---

atom x y z
O1 0.178 2.421 -0.848
C2 -0.462 1.484 -0.436
C3 -1.526 1.586 0.632
C4 -0.976 1.051 1.923
C5 -1.091 -0.216 2.428
C6 -0.393 -0.385 3.654
C7 0.247 0.755 4.050
S8 0.003 2.033 2.940
C9 -0.193 0.077 -0.999
O10 -1.016 -0.797 -0.840
C11 1.091 -0.101 -1.758
C12 1.230 -1.480 -2.324
C13 0.834 -1.774 -3.697
O14 2.214 -1.621 -3.348
H15 -1.813 2.631 0.720
H16 -2.386 0.987 0.342
H17 -1.651 -0.992 1.928
H18 -0.369 -1.305 4.216
H19 0.839 0.912 4.935
H20 1.918 0.132 -1.081
H21 1.142 0.651 -2.547
H22 1.213 -2.294 -1.610
H23 0.430 -0.977 -4.310
H24 0.538 -2.779 -3.965

SMILES: O=C(Cc1cccs1)C(=O)C[C@H]1CO1